Geometry (computed, gas phase, Å, at the energy minimum):

39
C13H18N6O2
H -3.06 -0.29 0.82
C 3.07 0.53 -2.34
O 0.09 -3.79 3.81
C 1.81 0.79 -0.45
C -0.67 1.29 -0.50
C 0.74 1.05 -2.59
C -0.69 0.44 2.64
C 1.41 -0.47 1.73
N -0.87 -0.96 0.67
C -0.11 -0.69 1.90
H -0.52 1.81 0.45
N -0.33 1.37 -3.40
O -2.68 0.47 0.37
C -1.47 0.02 -0.19
N 3.00 0.53 -1.01
H 1.82 -1.32 1.19
C 1.99 0.79 -3.16
H 2.11 0.80 -4.24
H -1.40 -2.13 3.02
C 0.64 1.03 -1.19
N 0.58 -2.70 3.07
H -1.30 1.94 -1.11
H -3.29 0.51 -1.61
N -2.68 0.03 -2.26
H 0.89 -4.28 4.00
H 1.25 1.66 1.44
H 1.84 -0.50 2.73
H -0.17 1.23 -4.38
H -1.26 1.10 -3.09
C 1.83 0.83 1.05
H -0.47 -1.73 0.16
C -1.12 1.33 3.33
H 2.87 1.02 1.32
H -3.26 -0.65 -2.72
H 4.04 0.31 -2.77
C -0.37 -1.92 2.74
N -1.80 -0.76 -1.40
H -0.93 -0.84 -1.92
H -1.51 2.13 3.91

Structure: C#C[C@]1(/C=N/O)CCc2nccc(N)c2C[C@@](O)(NN)N1

39
C13H18N6O2
O -0.29 -2.31 0.92
H 1.30 -0.39 -1.23
C -2.87 1.12 -0.67
H -3.43 3.41 -2.49
C -0.22 -1.47 -0.20
H -2.57 -2.28 -1.40
H 1.65 -2.71 1.58
H -0.94 2.14 0.89
C -0.99 0.61 -2.14
C 1.22 -0.98 -0.32
H -0.96 2.90 -0.70
C -0.67 0.51 -3.30
H -1.83 -3.71 -1.76
N -1.23 -0.43 0.06
H -0.57 -1.65 -2.18
H -0.40 0.43 -4.32
H 3.18 -0.50 3.90
C 1.68 -0.19 0.87
H -1.16 -0.18 1.04
N -0.54 -2.26 -1.37
H 1.27 3.01 -0.09
C 2.72 -0.05 3.03
H -3.45 0.50 -0.01
N -1.80 -2.90 -1.16
O -2.78 2.81 -2.13
N 2.43 -2.21 1.98
C -0.62 2.03 -0.15
H 1.85 -1.86 -0.46
H -1.08 -2.85 0.74
C -1.37 0.81 -0.73
C 2.54 1.32 2.97
H 2.69 -2.58 2.88
H 1.24 1.63 -1.18
C 0.91 1.99 -0.20
H 2.87 1.95 3.79
C 1.55 1.20 0.92
C 2.26 -0.83 1.97
N 1.96 1.96 1.95
N -3.55 2.02 -1.27

Structure: C#C[C@]1(/C=N\O)CCc2nccc(N)c2C[C@](O)(NN)N1

43
C14H19F3N4O3
H -0.69 -3.08 -2.26
C -1.34 1.27 -2.42
H -0.57 -0.03 5.32
C -2.68 -0.15 1.28
C 0.10 -0.00 -0.74
C 2.10 -1.25 0.20
C 3.28 1.75 -1.15
O 3.30 -1.92 1.91
C -1.36 -0.20 3.46
N 0.14 2.40 -1.03
H 0.08 -0.54 1.33
O -0.93 -1.31 3.24
C -0.21 -2.10 -2.28
F -1.24 2.34 -3.22
H -2.71 1.42 2.86
C -2.13 0.60 2.46
C 1.64 -0.34 -0.91
N -1.17 0.42 4.66
H 0.70 2.93 -1.68
H 3.99 -1.54 2.45
H 2.92 -1.31 -2.36
N 3.03 -0.90 1.00
H 1.52 -0.46 -3.06
H -0.60 -1.92 -0.21
H -1.75 -1.06 -1.19
C -0.69 -1.28 -1.08
H -1.84 1.75 0.64
C -1.55 0.80 1.07
H 1.65 -2.24 0.28
H -1.38 1.39 4.78
C 2.50 0.85 -0.98
C 1.86 -1.10 -2.24
F -1.56 0.22 -3.20
O 1.18 -2.33 -2.23
N -0.18 1.16 -1.64
H -0.46 -1.62 -3.23
F -2.49 1.47 -1.72
H 0.56 1.13 1.03
H 3.97 2.55 -1.25
H -3.66 0.13 0.92
H -2.46 -1.20 1.28
H -0.71 2.92 -0.83
C -0.15 0.35 0.74

Structure: C#C[C@]1(/C=N/O)COCC[C@]1(C[C@H]1C[C@H]1C(N)=O)N(N)C(F)(F)F